**Conformers (calculated, isolated molecules, atoms numbered as in the SMILES, hydrogens last, machine-learned potential, ±0.1 kcal/mol)**

O=C(O)[C@H]1C[C@H]1/C=C\c1ccco1

conformer,shape,ΔE (kcal/mol)
1,O1-C2-O3-H14 0°; O1-C2-C4-C5 -18°; C5-C6-C7-C8 -151°; C7-C8-C9-C10 178°,0.00
2,O1-C2-O3-H14 0°; O1-C2-C4-C5 -20°; C5-C6-C7-C8 -130°; C7-C8-C9-C10 27°,1.04
3,O1-C2-O3-H14 2°; O1-C2-C4-C5 160°; C5-C6-C7-C8 -153°; C7-C8-C9-C10 178°,1.75
4,O1-C2-O3-H14 2°; O1-C2-C4-C5 160°; C5-C6-C7-C8 -179°; C7-C8-C9-C10 -20°,2.04

O=C(O)[C@H]1C[C@@H]1/C=C\c1ccco1

conformer,shape,ΔE (kcal/mol)
1,O1-C2-O3-H14 0°; O1-C2-C4-C5 -28°; C5-C6-C7-C8 152°; C7-C8-C9-C10 -180°,0.00
2,O1-C2-O3-H14 0°; O1-C2-C4-C5 -35°; C5-C6-C7-C8 -174°; C7-C8-C9-C10 10°,0.36
3,O1-C2-O3-H14 0°; O1-C2-C4-C5 -31°; C5-C6-C7-C8 70°; C7-C8-C9-C10 9°,1.59
4,O1-C2-O3-H14 0°; O1-C2-C4-C5 153°; C5-C6-C7-C8 -146°; C7-C8-C9-C10 176°,1.98

NCn1nc(F)c(C=O)n1

conformer,shape,ΔE (kcal/mol)
1,H11-N1-C2-N3 62°; N1-C2-N3-N4 -76°; C5-C7-C8-O9 0°,0.00
2,H11-N1-C2-N3 -62°; N1-C2-N3-N4 -79°; C5-C7-C8-O9 180°,1.70
3,H11-N1-C2-N3 -93°; N1-C2-N3-N4 78°; C5-C7-C8-O9 -1°,3.03
4,H11-N1-C2-N3 116°; N1-C2-N3-N4 -82°; C5-C7-C8-O9 1°,3.09
5,H11-N1-C2-N3 -109°; N1-C2-N3-N4 80°; C5-C7-C8-O9 177°,4.81

N#CCOC(=S)Cc1ccc(F)cc1

conformer,shape,ΔE (kcal/mol)
1,C2-C3-O4-C5 -180°; C3-O4-C5-S6 -3°; O4-C5-C7-C8 -78°; C5-C7-C8-C9 -86°,0.00
2,C2-C3-O4-C5 79°; C3-O4-C5-S6 -1°; O4-C5-C7-C8 -75°; C5-C7-C8-C9 -84°,0.37
3,C2-C3-O4-C5 -76°; C3-O4-C5-S6 -3°; O4-C5-C7-C8 -77°; C5-C7-C8-C9 -84°,0.45

O=C(Nc1nc[nH]n1)c1ccnnc1

conformer,shape,ΔE (kcal/mol)
1,O1-C2-N3-C4 -2°; C2-N3-C4-N5 -166°; O1-C2-C9-C10 21°,0.00
2,O1-C2-N3-C4 -157°; C2-N3-C4-N5 -163°; O1-C2-C9-C10 37°,0.07
3,O1-C2-N3-C4 0°; C2-N3-C4-N5 172°; O1-C2-C9-C10 155°,0.58
4,O1-C2-N3-C4 -155°; C2-N3-C4-N5 -169°; O1-C2-C9-C10 -136°,0.86
5,O1-C2-N3-C4 -2°; C2-N3-C4-N5 45°; O1-C2-C9-C10 20°,1.13

CS(=O)(=O)/C=C/C=C/C1CCC1

conformer,shape,ΔE (kcal/mol)
1,C1-S2-C5-C6 -112°; C5-C6-C7-C8 -180°; C7-C8-C9-C10 -127°,0.00
2,C1-S2-C5-C6 -112°; C5-C6-C7-C8 -180°; C7-C8-C9-C10 116°,0.33
3,C1-S2-C5-C6 112°; C5-C6-C7-C8 180°; C7-C8-C9-C10 131°,0.92